Distorted molecules: calculated forces (meV/Å, ±9) and positions (Å); atoms in the order of the SMILES, hydrogens last

# C=C/C=C(/CC=C)C(=O)CF

Energy above the relaxed shape: 6624 meV

atom Fx Fy Fz x y z
C1 -317 221 -1485 2.082 -2.486 -1.652
C2 8613 -5239 -2122 1.567 -1.371 -0.935
C3 -289 7370 3244 0.283 -1.287 -0.675
C4 6359 -3373 2264 -0.189 -0.130 -0.010
C5 -8118 -1041 -4344 -1.489 -0.144 0.324
C6 -1786 1689 2021 -2.098 1.051 -0.327
C7 -664 4505 -3976 -1.341 1.959 -0.888
C8 7274 -1469 -10976 0.692 0.597 1.062
O9 -6871 -1605 4223 1.995 1.000 0.465
C10 3236 5909 2141 0.287 0.937 2.328
F11 -1552 -2436 1625 -0.311 0.126 3.128
H12 -1316 -164 244 1.502 -3.024 -2.385
H13 -492 1643 1477 3.093 -2.909 -1.941
H14 -539 1621 837 2.457 -1.014 -0.461
H15 -3921 -3248 -2210 -0.221 -1.953 -1.171
H16 -662 -258 3258 -1.785 -0.157 1.289
H17 1469 1072 1555 -2.115 -0.990 -0.253
H18 871 -1212 -326 -3.114 1.462 -0.055
H19 1254 -2528 1528 -1.883 2.956 -1.366
H20 -137 -466 783 -0.338 1.910 -1.321
H21 -1884 -1111 -367 1.262 1.436 2.783
H22 -527 118 606 -0.317 1.820 2.059

Bond to hydrogen, length, relaxed length, force on H away from its neighbour:
C1–H12 1.078 1.083 624
C1–H13 1.133 1.080 -1429
C2–H14 1.070 1.080 463
C3–H15 0.971 1.086 5390
C5–H16 1.009 1.091 3312
C5–H17 1.200 1.092 -2269
C6–H18 1.129 1.085 -1303
C7–H19 1.231 1.080 -3192
C7–H20 1.094 1.083 -415
C10–H21 1.186 1.086 -2157
C10–H22 1.103 1.092 235

# C/C(=C/C=O)c1ccc(C(F)(F)F)cc1

Energy above the relaxed shape: 1566 meV

atom Fx Fy Fz x y z
C1 -2047 -813 1287 -1.294 2.273 1.495
C2 -522 2202 -2669 -0.764 0.855 1.625
C3 -122 -2091 3549 -0.882 0.166 2.712
C4 227 4864 -5876 -0.341 -1.225 2.958
O5 -1264 -3870 5711 -0.609 -1.840 3.877
C6 -369 -1123 -468 -0.227 0.327 0.364
C7 398 3079 1944 -0.773 -0.871 -0.209
C8 1157 -3059 -4235 -0.282 -1.299 -1.359
C9 984 736 487 0.784 -0.658 -2.012
C10 2971 745 -276 1.356 -1.246 -3.285
F11 -1295 -1592 1248 1.819 -0.240 -4.159
F12 -2353 667 -511 2.577 -1.926 -2.983
F13 652 613 456 0.556 -2.074 -3.951
C14 -6173 -4000 1222 1.425 0.489 -1.415
C15 616 -1278 -24 0.786 1.016 -0.296
H16 722 -234 601 -2.092 2.366 0.715
H17 284 -199 -910 -1.725 2.587 2.482
H18 1203 1016 -490 -0.526 2.943 1.264
H19 72 313 -425 -1.371 0.530 3.621
H20 936 -789 -492 0.226 -1.563 2.107
H21 -990 -767 957 -1.656 -1.276 0.169
H22 361 1922 973 -0.651 -2.278 -1.862
H23 4255 2600 -2521 2.135 0.936 -1.895
H24 298 1056 464 1.216 1.856 0.167

Bond to hydrogen, length, relaxed length, force on H away from its neighbour:
C1–H16 1.120 1.091 -953
C1–H17 1.122 1.087 -965
C1–H18 1.045 1.091 1644
C3–H19 1.094 1.084 -281
C4–H20 1.077 1.101 1129
C7–H21 1.042 1.083 1484
C8–H22 1.161 1.080 -2157
C14–H23 0.967 1.080 5580
C15–H24 1.051 1.082 1170

# O=C(O)Cc1ccc(-c2ccc(F)cc2)cc1

Energy above the relaxed shape: 4255 meV

atom Fx Fy Fz x y z
O1 -3554 -189 -415 -1.047 3.868 -3.034
C2 2201 30 -3593 -0.320 3.941 -2.102
O3 2087 160 4496 0.966 4.080 -2.501
C4 -727 2568 572 -0.574 3.792 -0.669
C5 3620 -3383 1134 -0.500 2.419 -0.279
C6 -1689 -3457 -649 -1.371 1.455 -0.617
C7 -854 1014 -666 -1.150 0.008 -0.305
C8 -1861 7994 -2205 -0.015 -0.513 0.398
C9 -2150 -5281 2200 0.160 -1.831 0.622
C10 2493 4449 -613 -1.047 -2.751 0.991
C11 -2328 -2216 125 -0.846 -3.968 1.471
C12 -4039 -7251 2717 0.441 -4.456 1.383
F13 -1523 1429 -75 0.777 -5.813 1.674
C14 11598 6180 -3147 1.424 -3.812 1.036
C15 492 -3038 -571 1.391 -2.363 0.727
C16 -8444 1529 -5890 0.958 0.563 0.744
C17 789 206 2243 0.726 1.879 0.270
H18 -783 4 -1621 1.122 4.194 -3.413
H19 602 222 -101 -1.610 4.134 -0.490
H20 -465 -252 -3 0.160 4.418 -0.136
H21 404 -384 736 -2.234 1.720 -1.265
H22 1328 841 754 -1.960 -0.674 -0.731
H23 -669 -271 -105 -1.950 -2.185 1.070
H24 1009 567 -40 -1.713 -4.612 1.752
H25 -3312 981 324 2.552 -4.293 0.961
H26 -291 -242 579 2.274 -1.852 0.328
H27 6580 -1822 4237 1.670 0.239 1.255
H28 -515 -388 -424 1.502 2.607 0.591

Bond to hydrogen, length, relaxed length, force on H away from its neighbour:
O3–H18 0.932 0.966 1455
C4–H19 1.106 1.087 -512
C4–H20 1.102 1.088 -454
C6–H21 1.111 1.083 -834
C7–H22 1.141 1.082 -1726
C10–H23 1.069 1.081 414
C11–H24 1.116 1.080 -1121
C14–H25 1.229 1.079 -3445
C15–H26 1.095 1.081 -558
C16–H27 0.934 1.081 7963
C17–H28 1.111 1.082 -736